Dissociation curves (computed, isolated molecules, molecules kept rigid in the shapes that they have in contact, zero with the same shapes far apart, ±0.1 kcal/mol)

Fc1ccon1 and N, C···N

distance (Å),energy (kcal/mol)
2.81,-2.0
3.01,-3.9
3.21,-4.3
3.41,-4.1
3.61,-3.6
3.91,-2.8
4.21,-2.2
4.71,-1.4
5.21,-0.9
6.21,-0.5
7.21,-0.3
9.21,-0.1

[Cl-] and CN, Cl···H

distance (Å),energy (kcal/mol)
1.94,-6.9
2.14,-9.9
2.34,-10.5
2.54,-10.1
2.74,-9.3
3.04,-7.9
3.34,-6.5
3.84,-4.8
4.34,-3.6
5.34,-2.3
6.34,-1.5
8.34,-0.9